Calculated forces (±0.009 eV/Å), one bond to hydrogen stretched or pressed. Atoms in the order of the SMILES, hydrogens last

molecule                    bond     relaxed length (Å)  length (Å)  force on H, away from its neighbour (eV/Å)  energy above the relaxed shape (eV)
CC(=[N+]=[N-])c1ccc(Cl)cc1  C10–H17  1.080               0.995       3.859                                       0.151